Enthalpies of homolysis of O=C(O)C(=O)CBr (computed, gas phase, 298.15 K, some bonds left out, ±0.4 kcal/mol)

bond: radicals formed | enthalpy of homolysis (kcal/mol)
- C-O: O=[C]C(=O)CBr + hydroxyl radical ([OH]) | 105.5
- C-C: O=[C]O + O=[C]CBr | 78.3
- C-C: O=[C]C(=O)O + [CH2]Br | 83.1
- C-Br: [CH2]C(=O)C(=O)O + bromine atom ([Br]) | 58.8
- C-H: O=C(O)C(=O)[CH]Br + hydrogen atom ([H]) | 88.4